Electron affinities of radicals, computed (isolated molecules, 298.15 K, ±0.5 kcal/mol):

radical: anion | electron affinity (kcal/mol)
- C#CCOC(=O)CC[NH]: C#CCOC(=O)CC[NH-] | 25.5
- C#CCOC(=O)[CH]CC: C#CCOC(=O)[CH-]CC | 41.0
- C#CC[CH]C(=O)OC: C#CC[CH-]C(=O)OC | 41.2
- C#CCOC(=O)[CH]CN: C#CCOC(=O)[CH-]CN | 45.9
- C#C[CH]C(=O)OCN: C#C[CH-]C(=O)OCN | 47.5
- C#CCOC(=O)[CH]Br: C#CCOC(=O)[CH-]Br | 50.8
- C#C[CH]C(=O)OCOC: C#C[CH-]C(=O)OCOC | 52.2
- C#C[CH]C(=O)OCSC: C#C[CH-]C(=O)OCSC | 53.3
- C#C[CH]C(=O)OCO: C#C[CH-]C(=O)OCO | 54.3
- [C]#CCCC(=O)OC: [C-]#CCCC(=O)OC | 69.0
- [C]#CCOC(=O)CCC: [C-]#CCOC(=O)CCC | 76.0
- [C]#CCC(=O)OCOC: [C-]#CCC(=O)OCOC | 76.7
- [C]#CCOC(=O)CCN: [C-]#CCOC(=O)CCN | 77.2
- [C]#CCC(=O)OCSC: [C-]#CCC(=O)OCSC | 77.8
- [C]#CCC(=O)OCN: [C-]#CCC(=O)OCN | 79.0
- [C]#CCC(=O)OCO: [C-]#CCC(=O)OCO | 81.4
- [C]#CCOC(=O)CBr: [C-]#CCOC(=O)CBr | 81.7